Dissociation curves (computed, isolated molecules, molecules kept rigid in the shapes that they have in contact, zero with the same shapes far apart, machine-learned potential, ±0.1 kcal/mol):

CO[C@@H]1CS1 and toluene (Cc1ccccc1), C···C:

distance (Å): energy (kcal/mol)
2.94: -2.4
3.14: -4.6
3.34: -5.1
3.54: -4.8
3.74: -4.2
4.04: -3.3
4.34: -2.4
4.84: -1.5
5.34: -0.9
6.34: -0.4
7.34: -0.2
9.34: -0.1

CC[C@@H](C)S and hydrogen fluoride (F), S···H:

1.80: -2.9
2.00: -6.8
2.20: -7.6
2.40: -7.1
2.60: -6.2
2.90: -4.7
3.20: -3.4
3.70: -2.0
4.20: -1.2
5.20: -0.5
6.20: -0.2
8.20: -0.1

CCCC#CF and trimethylamine (CN(C)C), C···C:

3.30: -1.8
3.50: -3.1
3.70: -3.4
3.90: -3.2
4.10: -2.8
4.40: -2.2
4.70: -1.6
5.20: -1.0
5.70: -0.6
6.70: -0.2
7.70: -0.1
9.70: 0.0